## Conformers, calculated (gas phase, atoms numbered as in the SMILES, hydrogens last, ±0.4 kJ/mol)

### O=C(C[C@@H]1CNCOC1)[C@@H]1CCCC[C@@H]2CCCCCC[C@@H]21

conformer: shape | ΔE (kJ/mol)
1: O1-C2-C3-C4 12°; C2-C3-C4-C5 -168°; O1-C2-C10-C11 54°; C3 on C4 equatorial | 0.0
2: O1-C2-C3-C4 12°; C2-C3-C4-C5 58°; O1-C2-C10-C11 55°; C3 on C4 equatorial | 5.8
3: O1-C2-C3-C4 -51°; C2-C3-C4-C5 -67°; O1-C2-C10-C11 50°; C3 on C4 equatorial | 7.5
4: O1-C2-C3-C4 12°; C2-C3-C4-C5 -173°; O1-C2-C10-C11 17°; C3 on C4 axial | 15.5
5: O1-C2-C3-C4 7°; C2-C3-C4-C5 -76°; O1-C2-C10-C11 19°; C3 on C4 axial | 19.7

### O=C(C[C@@H]1CNCOC1)[C@@H]1CCCC[C@H]2CCCCCC[C@@H]21

1: O1-C2-C3-C4 -7°; C2-C3-C4-C5 -72°; O1-C2-C10-C11 26°; C3 on C4 axial | 0.0
2: O1-C2-C3-C4 79°; C2-C3-C4-C5 -55°; O1-C2-C10-C11 -162°; C3 on C4 axial | 7.6
3: O1-C2-C3-C4 24°; C2-C3-C4-C5 -171°; O1-C2-C10-C11 119°; C3 on C4 axial | 9.9
4: O1-C2-C3-C4 12°; C2-C3-C4-C5 -168°; O1-C2-C10-C11 143°; C3 on C4 equatorial | 10.0
5: O1-C2-C3-C4 68°; C2-C3-C4-C5 125°; O1-C2-C10-C11 104°; C3 on C4 axial | 10.6

### O=C(C[C@@H]1CNCOC1)[C@H]1CCCC[C@H]2CCCCCC[C@@H]21

1: O1-C2-C3-C4 1°; C2-C3-C4-C5 -74°; O1-C2-C10-C11 -89°; C3 on C4 equatorial | 0.0
2: O1-C2-C3-C4 111°; C2-C3-C4-C5 -63°; O1-C2-C10-C11 -77°; C3 on C4 equatorial | 5.9
3: O1-C2-C3-C4 15°; C2-C3-C4-C5 -79°; O1-C2-C10-C11 113°; C3 on C4 equatorial | 12.2
4: O1-C2-C3-C4 18°; C2-C3-C4-C5 56°; O1-C2-C10-C11 113°; C3 on C4 equatorial | 17.8
5: O1-C2-C3-C4 12°; C2-C3-C4-C5 -177°; O1-C2-C10-C11 -84° | 23.5

### O=C(C[C@@H]1CNCO[C@@H]2CCCC[C@H]12)c1cc2[nH]cnc2cn1

1: O1-C2-C3-C4 98°; C2-C3-C4-C5 -73°; O1-C2-C15-C16 -3°; O8 on C9 axial; C4 on C14 equatorial | 0.0
2: O1-C2-C3-C4 97°; C2-C3-C4-C5 -73°; O1-C2-C15-C16 1°; O8 on C9 axial; C4 on C14 equatorial | 0.0
3: O1-C2-C3-C4 69°; C2-C3-C4-C5 -167°; O1-C2-C15-C16 -1°; O8 on C9 axial; C4 on C14 equatorial | 0.5
4: O1-C2-C3-C4 17°; C2-C3-C4-C5 -172°; O1-C2-C15-C16 -2°; O8 on C9 axial; C4 on C14 equatorial | 1.4
5: O1-C2-C3-C4 -8°; C2-C3-C4-C5 -72°; O1-C2-C15-C16 1°; O8 on C9 axial; C4 on C14 equatorial | 2.5

### O=C(C[C@@H]1CNCO[C@H]2CCCC[C@@H]12)c1cc2[nH]cnc2cn1

1: O1-C2-C3-C4 98°; C2-C3-C4-C5 -70°; O1-C2-C15-C16 -1°; O8 on C9 axial; C4 on C14 equatorial | 0.0
2: O1-C2-C3-C4 0°; C2-C3-C4-C5 65°; O1-C2-C15-C16 0°; O8 on C9 axial; C4 on C14 equatorial | 1.8
3: O1-C2-C3-C4 3°; C2-C3-C4-C5 65°; O1-C2-C15-C16 -1°; O8 on C9 axial; C4 on C14 equatorial | 1.8
4: O1-C2-C3-C4 -3°; C2-C3-C4-C5 -75°; O1-C2-C15-C16 0° | 2.8
5: O1-C2-C3-C4 -72°; C2-C3-C4-C5 -66°; O1-C2-C15-C16 -1°; O8 on C9 axial; C4 on C14 equatorial | 5.3

### O=C(C[C@@H]1CNCO[C@H]2CCCC[C@H]12)c1cc2[nH]cnc2cn1

1: O1-C2-C3-C4 104°; C2-C3-C4-C5 -52°; O1-C2-C15-C16 -6° | 0.0
2: O1-C2-C3-C4 -10°; C2-C3-C4-C5 -65°; O1-C2-C15-C16 4°; O8 on C9 equatorial; C4 on C14 equatorial | 3.6
3: O1-C2-C3-C4 -115°; C2-C3-C4-C5 -145°; O1-C2-C15-C16 9°; O8 on C9 equatorial; C4 on C14 equatorial | 4.8
4: O1-C2-C3-C4 -29°; C2-C3-C4-C5 75°; O1-C2-C15-C16 3° | 7.2
5: O1-C2-C3-C4 1°; C2-C3-C4-C5 66°; O1-C2-C15-C16 -2°; O8 on C9 equatorial; C4 on C14 equatorial | 13.1